Bonds broken and formed (calculated, gas phase, 298.15 K, bond dissociation enthalpies in kcal/mol, from a machine-learned potential, ±0.5 kcal/mol)

CC(=O)C1CCN(C(=O)O)C1 + S (hydrogen sulfide) -> CC(=O)S + O=C(O)N1CCCC1; broken C-C in CC(=O)C1CCN(C(=O)O)C1 81.6, S-H in S (hydrogen sulfide) 90.9; formed C-S in CC(=O)S 74.1, C-H in O=C(O)N1CCCC1 99.0; ΔH 172.5 - 173.1 = -0.6 kcal/mol